**Conformers (computed, isolated molecules, atoms numbered as in the SMILES, hydrogens last, ±0.1 kcal/mol)**

**FC(F)[C@@H]1N[C@H]1OC(F)(F)F**

conformer: shape | relative energy (kcal/mol)
1: F1-C2-C4-N5 38°; N5-C6-O7-C8 -93°; C6-O7-C8-F9 -62° | 0.00
2: F1-C2-C4-N5 -80°; N5-C6-O7-C8 158°; C6-O7-C8-F9 178° | 0.08
3: F1-C2-C4-N5 154°; N5-C6-O7-C8 -94°; C6-O7-C8-F9 178° | 0.41
4: F1-C2-C4-N5 -87°; N5-C6-O7-C8 162°; C6-O7-C8-F9 -179° | 0.88
5: F1-C2-C4-N5 -76°; N5-C6-O7-C8 157°; C6-O7-C8-F9 -61° | 1.96

**O=Cc1c(OC[C@@H]2NC[C@@H]3COCC[C@@H]32)ncnc1C(=O)O**

1: O1-C2-C3-C4 -55°; C3-C4-O5-C6 174°; C4-O5-C6-C7 -91°; O5-C6-C7-N8 -153°; N18-C19-C20-O21 178°; C9 on C10 axial; C7 on C15 equatorial; hydrogen bond O22-H···N18 1.97 Å | 0.00
2: O1-C2-C3-C4 174°; C3-C4-O5-C6 180°; C4-O5-C6-C7 -178°; O5-C6-C7-N8 180°; N18-C19-C20-O21 89°; C9 on C10 axial; C7 on C15 equatorial | 0.94
3: O1-C2-C3-C4 38°; C3-C4-O5-C6 170°; C4-O5-C6-C7 175°; O5-C6-C7-N8 51°; N18-C19-C20-O21 -174°; hydrogen bond O22-H···N18 1.95 Å | 1.46
4: O1-C2-C3-C4 -45°; C3-C4-O5-C6 -177°; C4-O5-C6-C7 -180°; O5-C6-C7-N8 -65°; N18-C19-C20-O21 164°; C9 on C10 axial; C7 on C15 equatorial | 1.91
5: O1-C2-C3-C4 63°; C3-C4-O5-C6 180°; C4-O5-C6-C7 -85°; O5-C6-C7-N8 -68°; N18-C19-C20-O21 -178°; C9 on C10 axial; C7 on C15 equatorial | 3.50

**O=Cc1c(OC[C@@H]2NC[C@@H]3COCC[C@H]32)ncnc1C(=O)O**

1: O1-C2-C3-C4 176°; C3-C4-O5-C6 178°; C4-O5-C6-C7 -83°; O5-C6-C7-N8 -67°; N18-C19-C20-O21 87°; C9 on C10 equatorial; C7 on C15 equatorial | 0.00
2: O1-C2-C3-C4 176°; C3-C4-O5-C6 -179°; C4-O5-C6-C7 178°; O5-C6-C7-N8 63°; N18-C19-C20-O21 88°; C9 on C10 equatorial; C7 on C15 equatorial | 0.49
3: O1-C2-C3-C4 177°; C3-C4-O5-C6 179°; C4-O5-C6-C7 95°; O5-C6-C7-N8 -71°; N18-C19-C20-O21 87°; C9 on C10 equatorial; C7 on C15 equatorial; hydrogen bond N8-H···N16 2.27 Å | 1.02
4: O1-C2-C3-C4 175°; C3-C4-O5-C6 -176°; C4-O5-C6-C7 83°; O5-C6-C7-N8 178°; N18-C19-C20-O21 88°; C9 on C10 equatorial; C7 on C15 equatorial | 1.44
5: O1-C2-C3-C4 47°; C3-C4-O5-C6 -179°; C4-O5-C6-C7 173°; O5-C6-C7-N8 179°; N18-C19-C20-O21 -176°; hydrogen bond O22-H···N18 1.96 Å | 1.59

**O=Cc1c(OC[C@@H]2NC[C@H]3COCC[C@H]32)ncnc1C(=O)O**

1: O1-C2-C3-C4 -50°; C3-C4-O5-C6 -178°; C4-O5-C6-C7 -179°; O5-C6-C7-N8 -177°; N18-C19-C20-O21 176°; C9 on C10 equatorial; C7 on C15 axial; hydrogen bond O22-H···N18 1.96 Å | 0.00
2: O1-C2-C3-C4 177°; C3-C4-O5-C6 164°; C4-O5-C6-C7 -92°; O5-C6-C7-N8 55°; N18-C19-C20-O21 87°; C9 on C10 equatorial; C7 on C15 axial | 2.55
3: O1-C2-C3-C4 173°; C3-C4-O5-C6 178°; C4-O5-C6-C7 -177°; O5-C6-C7-N8 60°; N18-C19-C20-O21 90°; C9 on C10 equatorial; C7 on C15 axial | 2.60
4: O1-C2-C3-C4 174°; C3-C4-O5-C6 -179°; C4-O5-C6-C7 179°; O5-C6-C7-N8 59°; N18-C19-C20-O21 90°; C9 on C10 equatorial; C7 on C15 axial | 2.62
5: O1-C2-C3-C4 -175°; C3-C4-O5-C6 180°; C4-O5-C6-C7 179°; O5-C6-C7-N8 -59°; N18-C19-C20-O21 -89°; C9 on C10 axial; C7 on C15 equatorial | 2.70

**CO[C@@H](N)c1ccc2cnoc2c1N**

1: C1-O2-C3-N4 157°; O2-C3-N4-H19 67°; O2-C3-C5-C6 -10°; C12-C13-N14-H24 -144°; hydrogen bond N14-H···N4 2.30 Å | 0.00
2: C1-O2-C3-N4 169°; O2-C3-N4-H19 70°; O2-C3-C5-C6 130°; C12-C13-N14-H24 -18°; hydrogen bond N14-H···O2 2.11 Å | 0.34
3: C1-O2-C3-N4 66°; O2-C3-N4-H19 80°; O2-C3-C5-C6 127°; C12-C13-N14-H24 -147°; hydrogen bond N14-H···O2 2.12 Å | 1.55
4: C1-O2-C3-N4 177°; O2-C3-N4-H19 -63°; O2-C3-C5-C6 122°; C12-C13-N14-H24 159°; hydrogen bond N14-H···N4 2.30 Å | 2.28
5: C1-O2-C3-N4 -51°; O2-C3-N4-H19 -52°; O2-C3-C5-C6 8°; C12-C13-N14-H24 -19°; hydrogen bond N14-H···N4 2.08 Å | 2.78

**Nc1cc(CN[C@@]2(O)CC[C@H](F)O2)c2nncnc2n1**

1: H21-N1-C2-C3 172°; C3-C4-C5-N6 121°; C4-C5-N6-C7 -65°; C5-N6-C7-O8 -57°; N6-C7-O8-H27 -61° | 0.00
2: H21-N1-C2-C3 -171°; C3-C4-C5-N6 -105°; C4-C5-N6-C7 -157°; C5-N6-C7-O8 -50°; N6-C7-O8-H27 -174° | 0.07
3: H21-N1-C2-C3 16°; C3-C4-C5-N6 -115°; C4-C5-N6-C7 172°; C5-N6-C7-O8 -69°; N6-C7-O8-H27 -59° | 0.29
4: H21-N1-C2-C3 -171°; C3-C4-C5-N6 4°; C4-C5-N6-C7 -163°; C5-N6-C7-O8 -50°; N6-C7-O8-H27 -172° | 0.43
5: H21-N1-C2-C3 14°; C3-C4-C5-N6 4°; C4-C5-N6-C7 -168°; C5-N6-C7-O8 -49°; N6-C7-O8-H27 -172° | 0.44